## C56 fullerenes with a closed shell (from a machine-learned potential, ±0.17 eV), calculated

- C56 no. 751: pairs of pentagons that share an edge 8, roundness (shortest over longest axis) 0.83, energy above the lowest C56 cage with a closed shell 3.85 eV
- C56 no. 552: pairs of pentagons that share an edge 8, roundness (shortest over longest axis) 0.73, energy above the lowest C56 cage with a closed shell 4.28 eV
- C56 no. 179: pairs of pentagons that share an edge 11, roundness (shortest over longest axis) 0.67, energy above the lowest C56 cage with a closed shell 7.38 eV
- C56 no. 725: pairs of pentagons that share an edge 6, roundness (shortest over longest axis) 0.74, energy above the lowest C56 cage with a closed shell 2.59 eV
- C56 no. 481: pairs of pentagons that share an edge 8, roundness (shortest over longest axis) 0.72, energy above the lowest C56 cage with a closed shell 4.54 eV
- C56 no. 91: pairs of pentagons that share an edge 10, roundness (shortest over longest axis) 0.66, energy above the lowest C56 cage with a closed shell 6.07 eV
- C56 no. 148: pairs of pentagons that share an edge 10, roundness (shortest over longest axis) 0.70, energy above the lowest C56 cage with a closed shell 5.37 eV
- C56 no. 884: pairs of pentagons that share an edge 8, roundness (shortest over longest axis) 0.72, energy above the lowest C56 cage with a closed shell 4.19 eV
- C56 no. 865: pairs of pentagons that share an edge 5, roundness (shortest over longest axis) 0.80, energy above the lowest C56 cage with a closed shell 0.91 eV
- C56 no. 830: pairs of pentagons that share an edge 7, roundness (shortest over longest axis) 0.80, energy above the lowest C56 cage with a closed shell 3.72 eV
- C56 no. 23: pairs of pentagons that share an edge 12, roundness (shortest over longest axis) 0.58, energy above the lowest C56 cage with a closed shell 7.57 eV
- C56 no. 798: pairs of pentagons that share an edge 6, roundness (shortest over longest axis) 0.76, energy above the lowest C56 cage with a closed shell 2.28 eV
- C56 no. 316: pairs of pentagons that share an edge 9, roundness (shortest over longest axis) 0.65, energy above the lowest C56 cage with a closed shell 5.05 eV
- C56 no. 656: pairs of pentagons that share an edge 8, roundness (shortest over longest axis) 0.69, energy above the lowest C56 cage with a closed shell 4.49 eV
- C56 no. 506: pairs of pentagons that share an edge 8, roundness (shortest over longest axis) 0.76, energy above the lowest C56 cage with a closed shell 4.05 eV
- C56 no. 28: pairs of pentagons that share an edge 12, roundness (shortest over longest axis) 0.58, energy above the lowest C56 cage with a closed shell 7.39 eV
- C56 no. 390: pairs of pentagons that share an edge 10, roundness (shortest over longest axis) 0.71, energy above the lowest C56 cage with a closed shell 5.63 eV
- C56 no. 505: pairs of pentagons that share an edge 8, roundness (shortest over longest axis) 0.77, energy above the lowest C56 cage with a closed shell 4.06 eV
- C56 no. 484: pairs of pentagons that share an edge 7, roundness (shortest over longest axis) 0.71, energy above the lowest C56 cage with a closed shell 3.82 eV
- C56 no. 561: pairs of pentagons that share an edge 9, roundness (shortest over longest axis) 0.66, energy above the lowest C56 cage with a closed shell 5.22 eV
- C56 no. 871: pairs of pentagons that share an edge 6, roundness (shortest over longest axis) 0.80, energy above the lowest C56 cage with a closed shell 2.20 eV
- C56 no. 609: pairs of pentagons that share an edge 9, roundness (shortest over longest axis) 0.84, energy above the lowest C56 cage with a closed shell 4.61 eV
- C56 no. 255: pairs of pentagons that share an edge 9, roundness (shortest over longest axis) 0.64, energy above the lowest C56 cage with a closed shell 5.13 eV
- C56 no. 301: pairs of pentagons that share an edge 10, roundness (shortest over longest axis) 0.66, energy above the lowest C56 cage with a closed shell 6.25 eV
- C56 no. 835: pairs of pentagons that share an edge 7, roundness (shortest over longest axis) 0.76, energy above the lowest C56 cage with a closed shell 3.48 eV
- C56 no. 558: pairs of pentagons that share an edge 9, roundness (shortest over longest axis) 0.72, energy above the lowest C56 cage with a closed shell 5.33 eV
- C56 no. 232: pairs of pentagons that share an edge 9, roundness (shortest over longest axis) 0.63, energy above the lowest C56 cage with a closed shell 6.26 eV
- C56 no. 121: pairs of pentagons that share an edge 11, roundness (shortest over longest axis) 0.63, energy above the lowest C56 cage with a closed shell 6.65 eV
- C56 no. 107: pairs of pentagons that share an edge 12, roundness (shortest over longest axis) 0.58, energy above the lowest C56 cage with a closed shell 9.29 eV
- C56 no. 98: pairs of pentagons that share an edge 12, roundness (shortest over longest axis) 0.64, energy above the lowest C56 cage with a closed shell 8.31 eV


## C58 fullerenes with a closed shell (±17 kJ/mol)

cage,pairs of pentagons that share an edge,roundness (shortest over longest axis),energy above the lowest C58 cage with a closed shell (kJ/mol)
C58 no. 909,7,0.74,252
C58 no. 670,7,0.78,258
C58 no. 575,7,0.74,258
C58 no. 1150,7,0.89,285
C58 no. 967,8,0.69,369
C58 no. 883,8,0.74,428
C58 no. 249,8,0.63,465
C58 no. 764,8,0.64,492
C58 no. 136,10,0.68,519
C58 no. 185,10,0.63,543
C58 no. 346,10,0.62,562
C58 no. 26,13,0.55,821


## C60 fullerenes with a closed shell (from a machine-learned potential, ±0.17 eV)

| cage | pairs of pentagons that share an edge | roundness (shortest over longest axis) | energy above the lowest C60 cage with a closed shell (eV) |
| --- | --- | --- | --- |
| C60 no. 1643 | 5 | 0.81 | 4.98 |
| C60 no. 1145 | 6 | 0.71 | 5.64 |
| C60 no. 793 | 7 | 0.78 | 6.32 |
| C60 no. 1742 | 6 | 0.77 | 6.32 |
| C60 no. 554 | 7 | 0.71 | 6.70 |
| C60 no. 1343 | 8 | 0.82 | 7.66 |
| C60 no. 621 | 8 | 0.70 | 7.78 |
| C60 no. 411 | 8 | 0.63 | 8.17 |
| C60 no. 115 | 9 | 0.65 | 9.07 |
| C60 no. 1044 | 10 | 0.74 | 9.47 |
| C60 no. 100 | 10 | 0.61 | 10.12 |
| C60 no. 39 | 13 | 0.55 | 12.15 |


## Isomers of C56 with a closed shell (machine-learned potential, ±17 kJ/mol)

cage,pairs of pentagons that share an edge,roundness (shortest over longest axis),energy above the lowest C56 cage with a closed shell (kJ/mol)
C56 no. 111,9,0.64,533
C56 no. 876,7,0.75,304
C56 no. 672,7,0.75,335
C56 no. 755,8,0.62,529
C56 no. 760,8,0.71,408
C56 no. 690,9,0.67,540
C56 no. 205,10,0.65,556
C56 no. 917,6,0.88,230
C56 no. 288,9,0.70,433
C56 no. 418,9,0.67,583
C56 no. 512,9,0.80,467
C56 no. 428,9,0.72,530


## Isomers of C58 with a closed shell (from a machine-learned potential, ±4 kcal/mol)

cage,pairs of pentagons that share an edge,roundness (shortest over longest axis),energy above the lowest C58 cage with a closed shell (kcal/mol)
C58 no. 292,9,0.64,117.5
C58 no. 734,8,0.78,94.1
C58 no. 210,11,0.60,151.2
C58 no. 1035,6,0.77,46.1
C58 no. 1021,7,0.78,78.9
C58 no. 348,9,0.65,103.7
C58 no. 491,11,0.62,190.2
C58 no. 336,9,0.59,145.5
C58 no. 972,6,0.73,50.7
C58 no. 298,10,0.63,141.1
C58 no. 1186,6,0.81,48.5
C58 no. 50,11,0.58,160.9
C58 no. 609,9,0.73,116.6
C58 no. 124,9,0.63,108.3
C58 no. 1,16,0.45,277.4
C58 no. 554,7,0.71,69.1
C58 no. 158,8,0.67,82.9
C58 no. 713,7,0.70,79.2
C58 no. 697,9,0.71,123.7
C58 no. 326,9,0.62,128.8
C58 no. 660,9,0.69,122.6
C58 no. 577,7,0.74,73.3
C58 no. 1195,4,0.89,4.3
C58 no. 1187,6,0.80,44.0
C58 no. 362,10,0.63,141.0
C58 no. 1100,6,0.78,54.1
C58 no. 884,7,0.68,86.5
C58 no. 524,8,0.72,92.3
C58 no. 635,8,0.74,96.9
C58 no. 582,8,0.81,83.0


## Isomers of C60 with a closed shell (machine-learned potential, ±0.17 eV)

cage: C60 no. 1610, C60 no. 1701, C60 no. 698, C60 no. 1594, C60 no. 1299, C60 no. 1369, C60 no. 1267, C60 no. 760, C60 no. 1008, C60 no. 201, C60 no. 1153, C60 no. 610
pairs of pentagons that share an edge: 5, 5, 7, 6, 7, 7, 8, 8, 8, 10, 8, 10
roundness (shortest over longest axis): 0.77, 0.85, 0.72, 0.72, 0.76, 0.73, 0.73, 0.70, 0.68, 0.70, 0.64, 0.66
energy above the lowest C60 cage with a closed shell (eV): 4.40, 4.52, 6.11, 6.16, 6.64, 7.60, 7.83, 8.10, 8.58, 9.05, 9.18, 10.03